Calculated positions (Å) and forces (kcal/mol/Å, ±0.2), distorted molecules. Atoms in the order of the SMILES, hydrogens last

**C=CCC/C(CCl)=N\O**

Energy above the relaxed shape: 95.9 kcal/mol

19
positions, forces
C 2.371 -0.201 -0.744 53.1 16.0 -219.3
C 1.828 -0.618 0.276 -109.5 -21.3 189.7
C 0.497 -1.402 0.379 36.2 -62.1 0.3
C -0.696 -0.626 0.830 -71.8 9.3 86.0
C -1.142 0.523 -0.031 150.9 65.8 132.9
C -0.465 1.882 0.337 -514.3 14.8 -116.9
Cl -1.376 2.598 1.880 23.6 -19.0 -30.0
N -1.671 0.478 -1.110 -67.0 5.8 -81.4
O -2.192 -0.786 -1.204 -24.9 -31.4 -48.6
H 3.274 0.330 -0.853 18.0 20.3 14.2
H 2.031 -0.501 -1.830 6.6 6.5 50.5
H 2.119 -0.117 1.258 -0.2 -26.4 -23.1
H 0.280 -1.823 -0.610 3.2 -0.6 2.5
H 0.666 -2.366 1.099 -10.3 54.7 -35.3
H -1.701 -1.234 0.997 56.2 12.7 -7.1
H -0.475 -0.191 1.902 -10.0 -14.8 -44.8
H 0.347 1.930 0.489 443.3 12.9 92.2
H -0.786 2.650 -0.484 17.5 -33.3 34.9
H -2.666 -0.719 -2.041 -0.5 -10.0 3.2

**CC(=O)Cc1cccc(P(C)(C)=O)c1**

Energy above the relaxed shape: 231.9 kcal/mol

29
positions, forces
C -1.563 0.249 -3.503 -2.7 -140.1 -6.7
C -2.301 1.050 -2.540 -113.7 31.9 -34.3
O -3.618 1.117 -2.564 136.6 -6.7 17.7
C -1.411 1.928 -1.736 -274.1 -43.4 172.1
C -1.032 1.212 -0.426 -89.5 -38.1 58.3
C -2.085 0.794 0.594 51.6 52.4 -72.3
C -1.634 -0.019 1.690 -842.6 259.0 -54.5
C -0.609 -0.297 1.804 792.1 -263.0 81.6
C 0.447 -0.215 0.827 45.0 68.4 -30.8
P 2.299 -0.718 0.980 -73.8 -47.3 -77.0
C 2.876 -0.121 2.507 -22.2 112.2 24.3
C 2.115 -2.582 1.300 -26.4 93.7 -156.8
O 2.946 -0.426 -0.383 -14.3 -6.6 75.1
C 0.254 0.701 -0.267 -136.7 -62.4 180.2
H -1.033 0.704 -4.326 -1.2 14.2 2.0
H -0.786 -0.443 -2.936 -25.8 38.5 -20.2
H -2.263 -0.623 -3.936 29.2 50.9 14.3
H -2.073 2.777 -1.395 24.0 -9.3 -15.9
H -0.599 2.147 -2.035 234.8 74.9 -120.2
H -3.084 1.284 0.476 20.3 -22.0 7.0
H -2.569 -0.105 2.522 63.7 -6.7 -47.0
H -0.239 -0.930 2.583 -1.8 -5.2 25.5
H 2.178 -0.277 3.399 21.5 -2.0 -33.8
H 3.828 -0.559 2.635 28.1 -4.3 14.0
H 2.963 1.141 2.372 1.5 -81.3 11.6
H 1.461 -2.832 1.978 -75.2 -22.2 94.6
H 1.524 -2.814 0.279 46.1 -3.4 45.4
H 3.043 -2.944 1.448 67.3 -41.4 -0.1
H 0.790 0.698 -1.021 138.3 9.5 -154.0